Calculated reaction thermochemistry (gas phase, 298.15 K, ±0.6 kcal/mol)

{"reaction": "ClC12CCOCC1OCN2 + hydrogen chloride, Cl → C1CC2NCOC2CO1 + chlorine, ClCl", "type": "reverse of the chlorination of a saturated carbon", "reaction_enthalpy_kcal_per_mol": 32.2}
{"reaction": "ClC1COCC2OCNC12 + hydrogen chloride, Cl → C1CC2NCOC2CO1 + chlorine, ClCl", "type": "reverse of the chlorination of a saturated carbon", "reaction_enthalpy_kcal_per_mol": 29.0}
{"reaction": "ClC12NCCC1NCO2 + hydrogen chloride, Cl → C1CC2NCOC2N1 + chlorine, ClCl", "type": "reverse of the chlorination of a saturated carbon", "reaction_enthalpy_kcal_per_mol": 34.3}
{"reaction": "ClC12CCNC1OCN2 + hydrogen chloride, Cl → C1CC2NCOC2N1 + chlorine, ClCl", "type": "reverse of the chlorination of a saturated carbon", "reaction_enthalpy_kcal_per_mol": 32.4}
{"reaction": "O=S1CCC2NCSC21 + water, O → C1CC2NCSC2S1 + hydrogen peroxide, OO", "type": "reverse of the oxidation of the sulfur atom with hydrogen peroxide", "reaction_enthalpy_kcal_per_mol": 53.3}
{"reaction": "O=S1CNC2CCSC21 + water, O → C1CC2NCSC2S1 + hydrogen peroxide, OO", "type": "reverse of the oxidation of the sulfur atom with hydrogen peroxide", "reaction_enthalpy_kcal_per_mol": 52.9}
{"reaction": "ClC12SCCC1NCS2 + hydrogen chloride, Cl → C1CC2NCSC2S1 + chlorine, ClCl", "type": "reverse of the chlorination of a saturated carbon", "reaction_enthalpy_kcal_per_mol": 27.1}
{"reaction": "ClC12CCSC1SCN2 + hydrogen chloride, Cl → C1CC2NCSC2S1 + chlorine, ClCl", "type": "reverse of the chlorination of a saturated carbon", "reaction_enthalpy_kcal_per_mol": 32.3}